Conformers of CN[C@H]1NCC[C@@H]2[C@@H]1CCCC[C@H]2S(N)(=O)=O, calculated (isolated molecules, atoms numbered as in the SMILES, hydrogens last, from a machine-learned potential, ±0.4 kJ/mol):

conformer: shape | energy above the lowest (kJ/mol)
- 1: C1-N2-C3-N4 75°; C12-C13-S14-N15 -51°; C13-S14-N15-H39 -117°; N2 on C3 equatorial; C13 on C7 equatorial; C9 on C8 equatorial | 0.00
- 2: C1-N2-C3-N4 -67°; C12-C13-S14-N15 -49°; C13-S14-N15-H39 -117°; N2 on C3 equatorial; C13 on C7 equatorial; C9 on C8 equatorial | 4.83
- 3: C1-N2-C3-N4 -70°; C12-C13-S14-N15 79°; C13-S14-N15-H39 121°; N2 on C3 equatorial; C13 on C7 equatorial; C9 on C8 equatorial | 6.38
- 4: C1-N2-C3-N4 69°; C12-C13-S14-N15 -172°; C13-S14-N15-H39 127°; N2 on C3 equatorial; C13 on C7 equatorial; C9 on C8 equatorial | 7.04
- 5: C1-N2-C3-N4 -74°; C12-C13-S14-N15 -58°; C13-S14-N15-H39 114°; N2 on C3 equatorial; C13 on C7 equatorial; C9 on C8 equatorial | 7.09